# Conformers of C[Si](C)(C)[C@]12CC[C@@H](C(N)=O)CO[C@@H]1CC2, computed (isolated molecules, atoms numbered as in the SMILES, hydrogens last, ±0.1 kcal/mol)

| conformer | shape | relative energy (kcal/mol) |
| --- | --- | --- |
| 1 | C1-Si2-C5-C6 -172°; C7-C8-C9-N10 152°; C8-C9-N10-H31 -27°; hydrogen bond N10-H···O13 2.24 Å | 0.00 |
| 2 | C1-Si2-C5-C6 53°; C7-C8-C9-N10 -126°; C8-C9-N10-H31 0° | 0.58 |
| 3 | C1-Si2-C5-C6 54°; C7-C8-C9-N10 35°; C8-C9-N10-H31 -14° | 1.84 |
| 4 | C1-Si2-C5-C6 120°; C7-C8-C9-N10 -118°; C8-C9-N10-H31 0° | 2.70 |
| 5 | C1-Si2-C5-C6 -53°; C7-C8-C9-N10 -28°; C8-C9-N10-H31 -178° | 3.08 |